Reaction enthalpies from bond strengths, calculated (gas phase, 298.15 K, bond dissociation enthalpies in kcal/mol, from a machine-learned potential, ±0.5 kcal/mol):

NCC1CCC(=O)C(S)C1 + C (methane) -> CC1CC(CN)CCC1=O + S (hydrogen sulfide); broken C-S in NCC1CCC(=O)C(S)C1 66.0, C-H in C (methane) 104.7; formed C-C in CC1CC(CN)CCC1=O 81.5, S-H in S (hydrogen sulfide) 90.9; ΔH 170.7 - 172.4 = -1.7 kcal/mol